Electron affinities of radicals, calculated (gas phase, 298.15 K, ±0.6 kcal/mol)

| radical | anion | electron affinity (kcal/mol) |
| --- | --- | --- |
| [CH2]C(=O)NC(C(C)=O)c1ccccc1 | [CH2-]C(=O)NC(C(C)=O)c1ccccc1 | 44.0 |
| CC(=O)[N]C(C(C)=O)c1ccccc1 | CC(=O)[N-]C(C(C)=O)c1ccccc1 | 74.3 |
| CC(=O)N[C](C(C)=O)c1ccccc1 | CC(=O)N[C-](C(C)=O)c1ccccc1 | 52.9 |
| [CH2]C(=O)C(NC(C)=O)c1ccccc1 | [CH2-]C(=O)C(NC(C)=O)c1ccccc1 | 57.5 |
| Cc1cccc(C(=O)O[O])c1 | Cc1cccc(C(=O)O[O-])c1 | 54.3 |
| [NH]Cc1ccc2c(Cc3ccccc3)c[nH]c2c1 | [NH-]Cc1ccc2c(Cc3ccccc3)c[nH]c2c1 | 24.1 |
| NCc1ccc2c(c1)[N]C=C2Cc1ccccc1 | NCc1ccc2c(Cc3ccccc3)c[n-]c2c1 | 59.3 |